Conformers of C1C[C@@H]2CNCO[C@@H]2C[C@H]2CCO[C@@H]2C1 (computed, gas phase, atoms numbered as in the SMILES, hydrogens last, machine-learned potential, ±0.1 kcal/mol)

| conformer | shape | energy above the lowest (kcal/mol) |
| --- | --- | --- |
| 1 | C2 on C3 equatorial; C9 on C8 axial | 0.00 |
| 2 | C2 on C3 equatorial; C9 on C8 axial | 0.42 |
| 3 | C2 on C3 axial; C9 on C8 equatorial | 1.21 |
| 4 | C2 on C3 axial; C9 on C8 equatorial | 1.96 |
| 5 | C2 on C3 equatorial; C9 on C8 axial | 6.06 |